Distorted molecules, computed positions (Å), relaxed positions (Å), forces (eV/Å, ±0.009) and work on the way back, half of force times distance (eV). Atoms in the order of the SMILES, hydrogens last

**COc1ccc(CSC(=O)CF)cc1**

atom  x (Å)   y (Å)   z (Å)   x0 (Å)  y0 (Å)  z0 (Å)  Fx (eV/Å)  Fy (eV/Å)  Fz (eV/Å)  work (eV)
C1    0.791   4.247   -0.515  0.779   4.271   -0.483  -0.072     2.274      2.001      0.060
O2    -0.438  3.622   -0.310  -0.459  3.618   -0.284  -0.192     -0.618     0.113      0.005
C3    -0.372  2.321   0.117   -0.410  2.325   0.135   -1.672     0.887      -0.063     0.033
C4    -1.629  1.730   0.345   -1.647  1.714   0.358   -0.823     -0.969     0.120      0.016
C5    -1.702  0.396   0.777   -1.700  0.402   0.787   -0.221     1.154      -0.150     0.002
C6    -0.534  -0.323  1.003   -0.530  -0.334  1.004   -0.057     -1.483     0.412      0.008
C7    -0.589  -1.777  1.496   -0.599  -1.757  1.468   -1.040     1.323      -2.330     0.051
S8    -1.086  -2.940  0.144   -1.084  -2.921  0.157   0.524      0.365      0.389      0.007
C9    0.535   -3.137  -0.595  0.495   -3.137  -0.585  -2.640     -0.583     0.039      0.053
O10   1.531   -2.659  -0.176  1.524   -2.643  -0.188  1.661      0.661      0.422      -0.003
C11   0.486   -4.010  -1.817  0.503   -4.020  -1.816  0.597      -1.119     0.437      0.011
F12   -0.752  -4.576  -2.056  -0.738  -4.552  -2.075  0.396      0.385      0.133      0.006
C13   0.679   0.272   0.758   0.691   0.284   0.775   1.747      0.148      0.170      0.013
C14   0.776   1.624   0.349   0.763   1.609   0.345   -0.323     -1.743     0.203      0.015
H15   1.371   3.761   -1.247  1.368   3.776   -1.257  0.739      -0.470     -1.010     0.000
H16   0.556   5.309   -0.774  0.537   5.279   -0.802  0.239      -1.027     -0.163     0.015
H17   1.370   4.326   0.453   1.357   4.310   0.442   -0.407     -0.328     -0.908     0.010
H18   -2.587  2.255   0.169   -2.546  2.289   0.192   0.994      -0.058     0.064      0.020
H19   -2.675  -0.057  0.964   -2.663  -0.063  0.955   0.229      0.109      -0.096     0.001
H20   0.331   -2.085  1.865   0.357   -2.096  1.859   1.688      -0.614     0.628      0.023
H21   -1.338  -1.904  2.225   -1.361  -1.888  2.236   -0.903     -0.118     0.931      0.015
H22   0.791   -3.404  -2.645  0.817   -3.418  -2.668  0.095      0.167      -0.669     0.008
H23   1.220   -4.820  -1.627  1.214   -4.829  -1.655  -0.415     0.390      -0.358     0.005
H24   1.626   -0.322  0.908   1.604   -0.277  0.922   -1.191     0.772      -0.194     0.029
H25   1.723   2.031   0.157   1.729   2.059   0.180   1.050      0.495      -0.122     0.009

Sum of the work: 0.412 eV. Energy above the relaxed shape: 0.411 eV

**C=C(C)[C@@H]1CC[C@H]1c1ccc(N)cc1**

atom  x (Å)   y (Å)   z (Å)   x0 (Å)  y0 (Å)  z0 (Å)  Fx (eV/Å)  Fy (eV/Å)  Fz (eV/Å)  work (eV)
C1    -1.130  3.016   -2.152  -1.130  3.016   -2.152  -0.003     -0.007     0.011      0.000
C2    -1.047  1.839   -1.528  -1.047  1.839   -1.528  0.006      -0.014     -0.023     0.000
C3    -1.292  0.540   -2.240  -1.292  0.540   -2.240  -0.015     0.029      -0.007     0.000
C4    -0.696  1.713   -0.083  -0.696  1.713   -0.083  0.002      0.016      0.021      0.000
C5    -0.212  2.917   0.749   -0.212  2.917   0.749   -0.024     -0.010     -0.009     0.000
C6    0.741   1.957   1.490   0.741   1.957   1.490   0.022      -0.004     -0.015     0.000
C7    0.635   0.984   0.291   0.635   0.984   0.291   -0.030     0.010      0.011      0.000
C8    0.649   -0.495  0.509   0.649   -0.495  0.509   -0.034     -0.281     0.078      0.000
C9    -0.198  -1.103  1.438   -0.198  -1.103  1.438   -0.601     -1.423     0.793      0.000
C10   -0.249  -2.512  1.687   -0.196  -2.477  1.629   4.185      2.961      -4.632     0.297
C11   0.659   -3.296  0.889   0.659   -3.296  0.889   -1.210     0.135      1.213      0.000
N12   0.708   -4.673  1.124   0.708   -4.673  1.124   0.115      -0.119     -0.149     0.000
C13   1.510   -2.700  -0.042  1.510   -2.700  -0.042  -0.202     0.122      0.182      0.000
C14   1.499   -1.323  -0.223  1.499   -1.323  -0.223  0.003      0.014      -0.003     0.000
H15   -0.959  3.948   -1.632  -0.959  3.948   -1.632  0.003      0.004      0.001      0.000
H16   -1.383  3.072   -3.202  -1.383  3.072   -3.202  -0.001     0.003      -0.002     0.000
H17   -1.525  0.701   -3.290  -1.525  0.701   -3.290  -0.005     -0.001     0.002      0.000
H18   -0.418  -0.110  -2.170  -0.418  -0.110  -2.170  0.022      -0.017     0.001      0.000
H19   -2.119  -0.002  -1.777  -2.119  -0.002  -1.777  -0.006     -0.003     0.007      0.000
H20   -1.510  1.206   0.446   -1.510  1.206   0.446   0.002      -0.004     0.000      0.000
H21   -0.951  3.462   1.332   -0.951  3.462   1.332   0.008      0.001      -0.005     0.000
H22   0.347   3.617   0.129   0.347   3.617   0.129   0.004      0.006      0.001      0.000
H23   1.734   2.317   1.753   1.734   2.317   1.753   0.002      0.000      0.004      0.000
H24   0.270   1.530   2.374   0.270   1.530   2.374   -0.006     -0.003     0.002      0.000
H25   1.387   1.252   -0.456  1.387   1.252   -0.456  -0.012     -0.015     0.020      0.000
H26   -0.877  -0.497  2.025   -0.877  -0.497  2.025   0.009      0.169      -0.027     0.000
H27   -0.859  -2.922  2.361   -0.859  -2.922  2.361   -2.264     -1.505     2.503      0.000
H28   1.032   -5.212  0.338   1.032   -5.212  0.338   0.013      -0.033     0.013      0.000
H29   -0.147  -5.056  1.493   -0.147  -5.056  1.493   0.026      0.002      -0.017     0.000
H30   2.184   -3.317  -0.621  2.184   -3.317  -0.621  -0.018     -0.032     0.026      0.000
H31   2.166   -0.882  -0.953  2.166   -0.882  -0.953  0.008      0.001      -0.002     0.000

Sum of the work: 0.297 eV. Energy above the relaxed shape: 0.285 eV

**COC(=O)c1nccc(C2CC2)n1**

atom  x (Å)   y (Å)   z (Å)   x0 (Å)  y0 (Å)  z0 (Å)  Fx (eV/Å)  Fy (eV/Å)  Fz (eV/Å)  work (eV)
C1    0.063   3.927   -2.091  0.063   3.927   -2.091  -0.019     -0.042     -0.020     0.000
O2    -0.618  2.837   -1.462  -0.618  2.837   -1.462  0.008      0.069      -0.029     0.000
C3    0.180   1.821   -1.134  0.180   1.821   -1.134  0.501      0.074      -0.009     0.000
O4    1.366   1.793   -1.334  1.366   1.793   -1.334  0.069      0.082      -0.068     0.000
C5    -0.581  0.693   -0.474  -0.581  0.693   -0.474  9.441      0.142      0.218      0.000
N6    -1.752  0.721   -0.528  -1.911  0.725   -0.535  -13.414    -0.698     -0.036     1.065
C7    -2.528  -0.308  0.046   -2.528  -0.308  0.046   2.334      0.417      -0.164     0.000
C8    -1.841  -1.332  0.672   -1.841  -1.332  0.672   -1.219     0.413      -0.292     0.000
C9    -0.448  -1.256  0.683   -0.448  -1.256  0.683   1.110      0.791      -0.418     0.000
C10   0.382   -2.287  1.329   0.382   -2.287  1.329   -0.039     0.006      -0.015     0.000
C11   1.683   -1.863  1.973   1.683   -1.863  1.973   0.009      -0.010     0.011      0.000
C12   1.713   -2.633  0.699   1.713   -2.633  0.699   0.024      0.001      0.001      0.000
N13   0.181   -0.232  0.098   0.181   -0.232  0.098   1.034      -1.641     1.006      0.000
H14   0.542   3.594   -3.009  0.542   3.594   -3.009  -0.002     0.010      0.018      0.000
H15   0.819   4.335   -1.424  0.819   4.335   -1.424  0.009      0.004      0.002      0.000
H16   -0.704  4.663   -2.302  -0.704  4.663   -2.302  0.006      0.004      0.004      0.000
H17   -3.610  -0.305  0.002   -3.610  -0.305  0.002   0.180      0.435      -0.247     0.000
H18   -2.363  -2.157  1.136   -2.363  -2.157  1.136   0.015      -0.018     0.015      0.000
H19   -0.165  -3.090  1.798   -0.165  -3.090  1.798   -0.007     -0.019     0.018      0.000
H20   1.911   -0.810  1.912   1.911   -0.810  1.912   -0.018     -0.007     -0.011     0.000
H21   1.958   -2.364  2.887   1.958   -2.364  2.887   0.001      -0.007     -0.004     0.000
H22   2.011   -3.669  0.729   2.011   -3.669  0.729   0.000      -0.013     0.005      0.000
H23   1.962   -2.086  -0.198  1.962   -2.086  -0.198  -0.022     0.009      0.014      0.000

Sum of the work: 1.065 eV. Energy above the relaxed shape: 0.914 eV

**CC#C/C(C)=C/c1ccc(C(F)(F)F)cc1**

atom  x (Å)   y (Å)   z (Å)   x0 (Å)  y0 (Å)  z0 (Å)  Fx (eV/Å)  Fy (eV/Å)  Fz (eV/Å)  work (eV)
C1    -5.047  -2.346  1.753   -5.046  -2.270  1.710   -5.237     8.857      -7.078     0.486
C2    -3.915  -1.575  1.593   -3.791  -1.581  1.427   7.633      2.999      -3.494     0.754
C3    -2.832  -1.066  1.144   -2.747  -1.025  1.177   -2.071     -0.812     1.307      -0.083
C4    -1.542  -0.341  0.878   -1.519  -0.331  0.933   -0.109     -1.111     -0.497     -0.020
C5    -1.156  0.686   1.868   -1.154  0.719   1.947   -2.634     0.371      2.827      0.115
C6    -0.675  -0.715  -0.139  -0.776  -0.678  -0.138  -5.576     -1.262     0.355      0.258
C7    0.470   -0.021  -0.579  0.495   -0.085  -0.570  2.721      -9.037     -2.327     0.313
C8    1.604   -1.029  -1.196  1.480   -0.922  -1.104  -0.255     12.373     1.665      0.754
C9    2.796   -0.418  -1.535  2.698   -0.415  -1.536  -3.241     -1.487     0.150      0.157
C10   2.944   0.959   -1.518  2.938   0.951   -1.458  -1.409     2.313      1.725      0.047
C11   4.215   1.591   -1.846  4.253   1.524   -1.888  1.812      0.393      -3.452     0.094
F12   4.972   1.888   -0.818  5.014   1.863   -0.836  -0.086     0.921      0.698      -0.020
F13   4.958   0.771   -2.598  4.965   0.665   -2.623  0.318      -0.934     -0.083     0.052
F14   4.135   2.695   -2.730  4.095   2.637   -2.618  -0.570     -0.770     2.180      0.156
C15   1.993   1.799   -0.947  1.960   1.805   -0.958  -1.433     -0.591     -0.274     0.023
C16   0.666   1.222   -0.546  0.749   1.291   -0.520  4.092      7.677      -0.110     0.433
H17   -5.675  -1.641  2.221   -5.673  -1.677  2.371   -1.478     -0.074     1.598      0.120
H18   -4.907  -3.148  2.122   -4.856  -3.229  2.191   1.435      -10.190    5.306      0.632
H19   -5.702  -2.504  0.762   -5.597  -2.455  0.790   1.861      0.216      1.602      0.125
H20   -1.407  0.224   2.939   -1.383  0.350   2.945   0.450      1.373      -2.094     0.086
H21   -0.141  0.923   1.845   -0.099  0.975   1.899   1.694      0.091      -0.063     0.036
H22   -1.687  1.695   1.739   -1.741  1.626   1.795   0.323      -1.577     0.296      0.054
H23   -1.269  -1.455  -0.791  -1.130  -1.510  -0.736  1.862      0.720      0.613      0.126
H24   1.358   -1.921  -1.113  1.289   -1.985  -1.172  -1.617     -8.136     0.254      0.309
H25   3.448   -1.087  -1.945  3.452   -1.076  -1.936  2.391      -1.051     -0.967     -0.005
H26   2.208   2.901   -0.859  2.141   2.870   -0.924  -0.436     -1.368     -0.134     0.040
H27   -0.021  1.933   -0.134  -0.015  1.965   -0.165  -0.441     0.092      -0.004     0.000

Sum of the work: 5.042 eV. Energy above the relaxed shape: 4.918 eV